Enthalpies of isomers, calculated (isolated molecules, 298.15 K):

**C15H27N5O4 (±1.4 kJ/mol)**

isomer: ΔH relative to the lowest isomer listed (kJ/mol)
- CCO[C@]1([C@H](O)c2ccon2)CC[C@H]2CN[C@@H](CO)C[C@]2(NN)N1: 40
- CCO[C@]1([C@H](O)c2ccon2)CC[C@@H]2CN[C@H](CO)C[C@@]2(NN)N1: 21
- CCO[C@]1([C@H](O)c2ccon2)CC[C@H]2CN[C@H](CO)C[C@@]2(NN)N1: 4
- CCO[C@]1([C@H](O)c2ccon2)CC[C@@H]2CN[C@@H](CO)C[C@]2(NN)N1: 0

**C15H13F3 (±1.2 kJ/mol)**

- CC#C[C@H]1C[C@H]1/C=C\c1ccc(C(F)(F)F)cc1: 8
- CC#C[C@H]1C[C@@H]1/C=C\c1ccc(C(F)(F)F)cc1: 5
- CC#C[C@H]1C[C@@H]1/C=C/c1ccc(C(F)(F)F)cc1: 5
- CC#C[C@H]1C[C@H]1/C=C/c1ccc(C(F)(F)F)cc1: 0

**C12H14O5 (±3 kJ/mol)**

- COC(=O)[C@H](O)CC(=O)COc1ccccc1: 91
- COC(=O)COC(=O)[C@H](O)Cc1ccccc1: 22
- COc1ccc([C@H](COC(C)=O)C(=O)O)cc1: 0

**C8H14N2O2 (±2 kJ/mol)**

- C[C@]1(/C=N/O)CC[C@H](/C=N/O)C1: 289
- C=C[C@H](COC)N/C=C\C(N)=O: 85
- N=C(CC(N)=O)OCC1CCC1: 35
- CC(C)(C)[C@H](N)C(=O)OCC#N: 3
- CN(CCCO)C(=O)CCC#N: 0